# Calculated bonds broken and formed (gas phase, 298.15 K, bond dissociation enthalpies in kJ/mol, machine-learned potential, ±3 kJ/mol)

COCC=CC=CCCO + hydrogen peroxide (OO) -> water (O) + COC(O)C=CC=CCCO; broken H-C in COCC=CC=CCCO 317.4, O-O in hydrogen peroxide (OO) 209.5; formed H-O in water (O) 496.4, C-O in COC(O)C=CC=CCCO 326.4; ΔH 526.9 - 822.8 = -295.9 kJ/mol

COc1ccc(C=CC=CC2CCC2)cc1 + hydrogen peroxide (OO) -> COc1ccc(C=CO)cc1 + OC=CC1CCC1; broken C-C in COc1ccc(C=CC=CC2CCC2)cc1 492.6, O-O in hydrogen peroxide (OO) 209.5; formed C-O in COc1ccc(C=CO)cc1 456.1, C-O in OC=CC1CCC1 456.3; ΔH 702.1 - 912.4 = -210.3 kJ/mol